**Computed isomers (gas phase, 298.15 K)**

**C15H13FO2 (±0.3 kcal/mol)**

isomer	ΔH relative to the lowest isomer listed (kcal/mol)
C=C(CO/C=C\c1ccc(F)cc1)c1ccco1	0.0
C=C(CO/C=C/c1ccc(F)cc1)c1ccco1	1.0

**C8H12O2S (±0.2 kcal/mol)**

isomer	ΔH relative to the lowest isomer listed (kcal/mol)
C#C[C@H]1CC[C@H](S(C)(=O)=O)C1	0.0
C#C[C@H]1CC[C@@H](S(C)(=O)=O)C1	0.4

**C12H15F3N2O3S2 (±0.9 kcal/mol)**

isomer	ΔH relative to the lowest isomer listed (kcal/mol)
O=S(=O)(c1cnc(OC(F)(F)F)s1)[C@H]1CC[C@H]2NCC[C@H]2C1	0.0
CS[C@H]1CN[C@@]2(OC(F)(F)F)OCS[C@@]12OCc1ccc[nH]1	5.2